## Bond lengths and angles, calculated (gas phase, atoms numbered as in the SMILES, hydrogens last)

### CC(=O)N[C@@H]1OC[C@@H]2CC[C@@H](C(C)C)[C@@H](Cl)C[C@@H]21

{"bond": "C1-C2", "length_angstrom": 1.509}
{"bond": "C2=O3", "length_angstrom": 1.220}
{"bond": "C2-N4", "length_angstrom": 1.359}
{"bond": "N4-C5", "length_angstrom": 1.453}
{"bond": "C5-O6", "length_angstrom": 1.413}
{"bond": "O6-C7", "length_angstrom": 1.429}
{"bond": "C7-C8", "length_angstrom": 1.520}
{"bond": "C8-C9", "length_angstrom": 1.526}
{"bond": "C9-C10", "length_angstrom": 1.529}
{"bond": "C10-C11", "length_angstrom": 1.531}
{"bond": "C11-C12", "length_angstrom": 1.544}
{"bond": "C12-C13", "length_angstrom": 1.527}
{"bond": "C12-C14", "length_angstrom": 1.528}
{"bond": "C11-C15", "length_angstrom": 1.531}
{"bond": "C15-Cl16", "length_angstrom": 1.808}
{"bond": "C15-C17", "length_angstrom": 1.524}
{"bond": "C17-C18", "length_angstrom": 1.522}
{"bond": "C18-C5", "length_angstrom": 1.548}
{"bond": "C18-C8", "length_angstrom": 1.533}
{"bond": "C1-H19", "length_angstrom": 1.088}
{"bond": "C1-H20", "length_angstrom": 1.087}
{"bond": "C1-H21", "length_angstrom": 1.087}
{"bond": "N4-H22", "length_angstrom": 1.005}
{"bond": "C5-H23", "length_angstrom": 1.090}
{"bond": "C7-H24", "length_angstrom": 1.089}
{"bond": "C7-H25", "length_angstrom": 1.093}
{"bond": "C8-H26", "length_angstrom": 1.091}
{"bond": "C9-H27", "length_angstrom": 1.094}
{"bond": "C9-H28", "length_angstrom": 1.093}
{"bond": "C10-H29", "length_angstrom": 1.095}
{"bond": "C10-H30", "length_angstrom": 1.089}
{"bond": "C11-H31", "length_angstrom": 1.100}
{"bond": "C12-H32", "length_angstrom": 1.094}
{"bond": "C13-H33", "length_angstrom": 1.088}
{"bond": "C13-H34", "length_angstrom": 1.090}
{"bond": "C13-H35", "length_angstrom": 1.093}
{"bond": "C14-H36", "length_angstrom": 1.093}
{"bond": "C14-H37", "length_angstrom": 1.090}
{"bond": "C14-H38", "length_angstrom": 1.087}
{"bond": "C15-H39", "length_angstrom": 1.086}
{"bond": "C17-H40", "length_angstrom": 1.089}
{"bond": "C17-H41", "length_angstrom": 1.092}
{"bond": "C18-H42", "length_angstrom": 1.091}

{"angle": "C1-C2-O3", "value_degrees": 122.2}
{"angle": "C1-C2-N4", "value_degrees": 115.9}
{"angle": "O3-C2-N4", "value_degrees": 121.9}
{"angle": "C2-N4-C5", "value_degrees": 121.3}
{"angle": "N4-C5-O6", "value_degrees": 105.5}
{"angle": "N4-C5-C18", "value_degrees": 116.0}
{"angle": "O6-C5-C18", "value_degrees": 106.7}
{"angle": "C5-O6-C7", "value_degrees": 109.9}
{"angle": "O6-C7-C8", "value_degrees": 106.6}
{"angle": "C7-C8-C9", "value_degrees": 114.7}
{"angle": "C7-C8-C18", "value_degrees": 100.6}
{"angle": "C9-C8-C18", "value_degrees": 114.1}
{"angle": "C8-C9-C10", "value_degrees": 112.7}
{"angle": "C9-C10-C11", "value_degrees": 117.8}

### CC(=O)N[C@@H]1OC[C@@H]2CC[C@@H](C(C)C)[C@H](Cl)C[C@H]21

{"bond": "C1-C2", "length_angstrom": 1.508}
{"bond": "C2=O3", "length_angstrom": 1.219}
{"bond": "C2-N4", "length_angstrom": 1.361}
{"bond": "N4-C5", "length_angstrom": 1.432}
{"bond": "C5-O6", "length_angstrom": 1.424}
{"bond": "O6-C7", "length_angstrom": 1.433}
{"bond": "C7-C8", "length_angstrom": 1.523}
{"bond": "C8-C9", "length_angstrom": 1.516}
{"bond": "C9-C10", "length_angstrom": 1.531}
{"bond": "C10-C11", "length_angstrom": 1.539}
{"bond": "C11-C12", "length_angstrom": 1.542}
{"bond": "C12-C13", "length_angstrom": 1.526}
{"bond": "C12-C14", "length_angstrom": 1.524}
{"bond": "C11-C15", "length_angstrom": 1.536}
{"bond": "C15-Cl16", "length_angstrom": 1.813}
{"bond": "C15-C17", "length_angstrom": 1.522}
{"bond": "C17-C18", "length_angstrom": 1.518}
{"bond": "C18-C5", "length_angstrom": 1.522}
{"bond": "C18-C8", "length_angstrom": 1.523}
{"bond": "C1-H19", "length_angstrom": 1.088}
{"bond": "C1-H20", "length_angstrom": 1.088}
{"bond": "C1-H21", "length_angstrom": 1.087}
{"bond": "N4-H22", "length_angstrom": 1.004}
{"bond": "C5-H23", "length_angstrom": 1.093}
{"bond": "C7-H24", "length_angstrom": 1.094}
{"bond": "C7-H25", "length_angstrom": 1.089}
{"bond": "C8-H26", "length_angstrom": 1.096}
{"bond": "C9-H27", "length_angstrom": 1.093}
{"bond": "C9-H28", "length_angstrom": 1.095}
{"bond": "C10-H29", "length_angstrom": 1.090}
{"bond": "C10-H30", "length_angstrom": 1.094}
{"bond": "C11-H31", "length_angstrom": 1.094}
{"bond": "C12-H32", "length_angstrom": 1.093}
{"bond": "C13-H33", "length_angstrom": 1.090}
{"bond": "C13-H34", "length_angstrom": 1.090}
{"bond": "C13-H35", "length_angstrom": 1.090}
{"bond": "C14-H36", "length_angstrom": 1.091}
{"bond": "C14-H37", "length_angstrom": 1.090}
{"bond": "C14-H38", "length_angstrom": 1.090}
{"bond": "C15-H39", "length_angstrom": 1.088}
{"bond": "C17-H40", "length_angstrom": 1.091}
{"bond": "C17-H41", "length_angstrom": 1.094}
{"bond": "C18-H42", "length_angstrom": 1.096}

{"angle": "C1-C2-O3", "value_degrees": 122.0}
{"angle": "C1-C2-N4", "value_degrees": 115.3}
{"angle": "O3-C2-N4", "value_degrees": 122.6}
{"angle": "C2-N4-C5", "value_degrees": 122.8}
{"angle": "N4-C5-O6", "value_degrees": 108.3}
{"angle": "N4-C5-C18", "value_degrees": 115.1}
{"angle": "O6-C5-C18", "value_degrees": 105.4}
{"angle": "C5-O6-C7", "value_degrees": 109.2}
{"angle": "O6-C7-C8", "value_degrees": 106.2}
{"angle": "C7-C8-C9", "value_degrees": 115.5}
{"angle": "C7-C8-C18", "value_degrees": 101.0}
{"angle": "C9-C8-C18", "value_degrees": 115.9}
{"angle": "C8-C9-C10", "value_degrees": 113.6}
{"angle": "C9-C10-C11", "value_degrees": 113.7}